Acidities, computed (isolated molecules, 298.15 K, ±0.5 kcal/mol):

**CCCC=CC(=O)CC(C)(C)C**

ion formed: atom, deprotonation enthalpy (kcal/mol)
CCCC=CC(=O)[CH-]C(C)(C)C: C, 359.1

**CCCC=CC(=O)CC(C)=O**

CCCC=CC(=O)[CH-]C(C)=O: C, 341.1
[CH2-]C(=O)CC(=O)C=CCCC: C, 357.1

**CCCC=CC(=O)CC(F)(F)F**

CCCC=CC(=O)[CH-]C(F)(F)F: C, 346.9

**CCCC=CC(=O)CC1CC1**

CCCC=CC(=O)[CH-]C1CC1: C, 360.1

**CCCC=CC(=O)CCC**

CC[CH-]C(=O)C=CCCC: C, 362.2

**CCCC=CC(=O)CCc1ccccc1**

CCCC=CC(=O)[CH-]Cc1ccccc1: C, 357.0